# Reaction thermochemistry, computed (gas phase, 298.15 K, ±0.6 kcal/mol)

reaction: ΔH (kcal/mol); ΔG (kcal/mol)
- OB(O)C1CSCO1 + chlorine (ClCl) ⇌ OB(O)C1CSC(Cl)O1 + hydrogen chloride (Cl): -29.3; -28.7
- OB(O)C1CSCO1 + chlorine (ClCl) ⇌ OB(O)C1OCSC1Cl + hydrogen chloride (Cl): -31.9; -31.1
- OB(O)C1OCCCO1 + chlorine (ClCl) ⇌ OB(O)C1(Cl)OCCCO1 + hydrogen chloride (Cl): -36.2; -35.6
- OB(O)C1OCCCO1 + chlorine (ClCl) ⇌ OB(O)C1OCCC(Cl)O1 + hydrogen chloride (Cl): -31.1; -30.5
- OB(O)CC1CCCS1 + chlorine (ClCl) ⇌ OB(O)CC1CCC(Cl)S1 + hydrogen chloride (Cl): -27.7; -27.5
- OB(O)CC1CCCS1 + chlorine (ClCl) ⇌ OB(O)C(Cl)C1CCCS1 + hydrogen chloride (Cl): -27.8; -27.4
- OB(O)CC1CCSC1 + hydrogen peroxide (OO) ⇌ O=S1CCC(CB(O)O)C1 + water (O): -51.7; -50.3
- OB(O)CC1CCSC1 + chlorine (ClCl) ⇌ OB(O)CC1CSCC1Cl + hydrogen chloride (Cl): -30.9; -30.0
- OB(O)Cc1ccsc1 + nitric acid (O[N+](=O)[O-]) ⇌ O=[N+]([O-])c1sccc1CB(O)O + water (O): -28.7; -26.4
- OB(O)Cc1ccsc1 + chlorine (ClCl) ⇌ OB(O)C(Cl)c1ccsc1 + hydrogen chloride (Cl): -27.3; -26.4
- OB(O)Cc1cnsc1 + chlorine (ClCl) ⇌ OB(O)Cc1csnc1Cl + hydrogen chloride (Cl): -31.9; -30.9
- OB(O)Cc1cnsc1 + chlorine (ClCl) ⇌ OB(O)Cc1cnsc1Cl + hydrogen chloride (Cl): -28.2; -27.5
- OB(O)Cc1ncns1 + chlorine (ClCl) ⇌ OB(O)Cc1nc(Cl)ns1 + hydrogen chloride (Cl): -30.5; -30.0
- OB(O)N1CCC1 + chlorine (ClCl) ⇌ OB(O)N1CC(Cl)C1 + hydrogen chloride (Cl): -30.1; -29.2
- OB(O)N1CCC1 + chlorine (ClCl) ⇌ OB(O)N1CCC1Cl + hydrogen chloride (Cl): -34.1; -33.3
- OB(O)N1CCCC1 + chlorine (ClCl) ⇌ OB(O)N1CCCC1Cl + hydrogen chloride (Cl): -36.7; -35.8
- OB(O)N1CCCC1 + chlorine (ClCl) ⇌ OB(O)N1CCC(Cl)C1 + hydrogen chloride (Cl): -31.1; -30.2
- OB(O)N1CCCSC1 + hydrogen peroxide (OO) ⇌ O=S1CCCN(B(O)O)C1 + water (O): -51.7; -50.4
- OB(O)N1CCCSC1 + chlorine (ClCl) ⇌ OB(O)N1CSCCC1Cl + hydrogen chloride (Cl): -32.7; -32.1
- OB(O)Oc1cnns1 + nitric acid (O[N+](=O)[O-]) ⇌ O=[N+]([O-])c1nnsc1OB(O)O + water (O): -26.3; -24.4
- OB(O)Oc1cnns1 + chlorine (ClCl) ⇌ OB(O)Oc1snnc1Cl + hydrogen chloride (Cl): -29.7; -29.0